Proton affinities, computed (gas phase, 298.15 K, from a machine-learned potential, ±0.6 kcal/mol):

N#Cc1ccc(-c2cc(=O)cco2)cc1

ion formed,atom,proton affinity (kcal/mol)
[NH+]#Cc1ccc(-c2cc(=O)cco2)cc1,N,192.0

O=C(O)c1cc(=O)cco1

ion formed,atom,proton affinity (kcal/mol)
O=c1ccoc(C(O)=[OH+])c1,O,186.1
O=C([OH2+])c1cc(=O)cco1,O,164.5